Calculated conformers of CC(=O)[C@@H](N)C(=O)O (isolated molecules, atoms numbered as in the SMILES, hydrogens last, machine-learned potential, ±0.1 kcal/mol)

conformer: shape, relative energy (kcal/mol)
1: C1-C2-C4-N5 176°; C2-C4-N5-H13 -3°; C2-C4-C6-O7 64°; C4-C6-O8-H15 -2°; hydrogen bond N5-H···O3 2.07 Å; hydrogen bond O8-H···N5 1.86 Å, 0.00
2: C1-C2-C4-N5 -180°; C2-C4-N5-H13 -125°; C2-C4-C6-O7 65°; C4-C6-O8-H15 -3°; hydrogen bond N5-H···O3 2.06 Å; hydrogen bond O8-H···N5 1.86 Å, 0.03
3: C1-C2-C4-N5 147°; C2-C4-N5-H13 34°; C2-C4-C6-O7 -120°; C4-C6-O8-H15 179°, 3.23
4: C1-C2-C4-N5 156°; C2-C4-N5-H13 153°; C2-C4-C6-O7 72°; C4-C6-O8-H15 179°, 3.89
5: C1-C2-C4-N5 -175°; C2-C4-N5-H13 78°; C2-C4-C6-O7 87°; C4-C6-O8-H15 180°, 4.30